Calculated binding of pairs of molecules (gas phase, best geometry found, against the relaxed molecules far apart, ±0.4 kJ/mol)

pair,energy gained on contact (kJ/mol),closest contact
hydrogen chloride (Cl) with hydrogen chloride (Cl),8.1,Cl···H 2.55 Å
dimethyl ether (COC) with acrolein (C=CC=O),17.4,O···H 2.29 Å
C[C@@H](O)[C@@H](C)O with benzonitrile (N#Cc1ccccc1),23.3,H···N 2.01 Å
Cc1cnco1 with chloroform (ClC(Cl)Cl),23.9,N···H 2.18 Å